Bond dissociation enthalpies (computed, gas phase, 298.15 K, some bonds left out, machine-learned potential, ±0.7 kcal/mol):

CSC(Nc1nn[nH]n1)c1cccc([Si](C)(C)C)c1N(C)C:

bond	radicals formed	bond dissociation enthalpy (kcal/mol)
C-S	C[S] + CN(C)c1c([CH]Nc2nn[nH]n2)cccc1[Si](C)(C)C	55.0
C-N	CS[CH]c1cccc([Si](C)(C)C)c1N(C)C + [NH]c1nn[nH]n1	63.4
C-N	C[N]c1c(C(Nc2nn[nH]n2)SC)cccc1[Si](C)(C)C + methyl radical, [CH3]	70.0
C-S	methyl radical, [CH3] + CN(C)c1c(C([S])Nc2nn[nH]n2)cccc1[Si](C)(C)C	73.5
C-H	CS[C](Nc1nn[nH]n1)c1cccc([Si](C)(C)C)c1N(C)C + hydrogen atom, [H]	86.8
C-N	CSC(Nc1nn[nH]n1)c1[c]c([Si](C)(C)C)ccc1 + C[N]C	88.7
C-C	CS[CH]Nc1nn[nH]n1 + CN(C)c1[c]cccc1[Si](C)(C)C	89.5
C-H	[CH2]N(C)c1c(C(Nc2nn[nH]n2)SC)cccc1[Si](C)(C)C + hydrogen atom, [H]	90.4
N-H	CSC(NC1=N[N]N=N1)c1cccc([Si](C)(C)C)c1N(C)C + hydrogen atom, [H]	90.9
C-Si	CSC(Nc1nn[nH]n1)c1cccc([Si](C)C)c1N(C)C + methyl radical, [CH3]	91.1
N-H	CSC([N]c1nn[nH]n1)c1cccc([Si](C)(C)C)c1N(C)C + hydrogen atom, [H]	92.9
C-H	[CH2]SC(Nc1nn[nH]n1)c1cccc([Si](C)(C)C)c1N(C)C + hydrogen atom, [H]	93.6
C-Si	CSC(Nc1nn[nH]n1)c1ccc[c]c1N(C)C + C[Si](C)C	99.7
C-H	[CH2][Si](C)(C)c1cccc(C(Nc2nn[nH]n2)SC)c1N(C)C + hydrogen atom, [H]	100.8
C-H	CSC(Nc1nn[nH]n1)c1cc[c]c([Si](C)(C)C)c1N(C)C + hydrogen atom, [H]	110.4
C-H	CSC(Nc1nn[nH]n1)c1[c]ccc([Si](C)(C)C)c1N(C)C + hydrogen atom, [H]	111.0
C-N	CSC([NH])c1cccc([Si](C)(C)C)c1N(C)C + [c]1nn[nH]n1	111.9
C-H	CSC(Nc1nn[nH]n1)c1c[c]cc([Si](C)(C)C)c1N(C)C + hydrogen atom, [H]	112.1

CSC(Sc1noc(C#N)n1)N(C)CC(=O)O:

bond	radicals formed	bond dissociation enthalpy (kcal/mol)
C-S	C[S] + CN([CH]Sc1noc(C#N)n1)CC(=O)O	62.1
C-S	CS[CH]N(C)CC(=O)O + N#Cc1nc([S])no1	64.0
C-N	CS[CH]Sc1noc(C#N)n1 + C[N]CC(=O)O	70.2
C-S	methyl radical, [CH3] + CN(CC(=O)O)C([S])Sc1noc(C#N)n1	74.3
C-N	C[N]C(SC)Sc1noc(C#N)n1 + [CH2]C(=O)O	74.4
C-N	CSC([N]CC(=O)O)Sc1noc(C#N)n1 + methyl radical, [CH3]	79.9
C-H	CSC(Sc1noc(C#N)n1)N(C)[CH]C(=O)O + hydrogen atom, [H]	83.3
C-C	[CH2]N(C)C(SC)Sc1noc(C#N)n1 + O=[C]O	83.8
C-H	CS[C](Sc1noc(C#N)n1)N(C)CC(=O)O + hydrogen atom, [H]	85.6
C-S	CSC([S])N(C)CC(=O)O + N#Cc1n[c]no1	91.6
C-H	[CH2]N(CC(=O)O)C(SC)Sc1noc(C#N)n1 + hydrogen atom, [H]	92.4
C-H	[CH2]SC(Sc1noc(C#N)n1)N(C)CC(=O)O + hydrogen atom, [H]	95.4
C-O	CSC(Sc1noc(C#N)n1)N(C)C[C]=O + hydroxyl radical, [OH]	109.4
C-C	CSC(Sc1n[c]on1)N(C)CC(=O)O + [C]#N	129.5